**Enthalpies of isomers (calculated, isolated molecules, 298.15 K)**

C12H20BN3O7 (±0.3 kcal/mol):

| isomer | enthalpy above the lowest of these (kcal/mol) |
| --- | --- |
| CN(C)[C@@](CCOC(=O)[C@@H]1OOC[C@@H]1O)(B(O)O)c1ccn[nH]1 | 0.0 |
| CN(C)[C@@](CCOC(=O)[C@H]1OOC[C@H]1O)(B(O)O)c1ccn[nH]1 | 6.0 |
| CN(C)[C@@](CCOC(=O)[C@H]1OOC[C@@H]1O)(B(O)O)c1ccn[nH]1 | 6.0 |
| CN(C)[C@@](CCOC(=O)[C@@H]1OOC[C@H]1O)(B(O)O)c1ccn[nH]1 | 6.8 |

C8H15NS (±0.2 kcal/mol):

| isomer | enthalpy above the lowest of these (kcal/mol) |
| --- | --- |
| C1C[C@@H]2CCSCC[C@H]2N1 | 0.0 |
| C1C[C@@H]2CCSCC[C@@H]2N1 | 2.0 |

C13H15F (±0.2 kcal/mol):

| isomer | enthalpy above the lowest of these (kcal/mol) |
| --- | --- |
| FC[C@@H]1C[C@@H]1/C=C/Cc1ccccc1 | 0.0 |
| FC[C@@H]1C[C@H]1/C=C/Cc1ccccc1 | 0.0 |
| FC[C@@H]1C[C@H]1/C=C\Cc1ccccc1 | 0.5 |
| FC[C@@H]1C[C@@H]1/C=C\Cc1ccccc1 | 1.5 |

C8H8ClNO (±0.2 kcal/mol):

| isomer | enthalpy above the lowest of these (kcal/mol) |
| --- | --- |
| ClCO/C=C\c1ccncc1 | 0.0 |
| ClCO/C=C/c1ccncc1 | 0.1 |

C14H26N6O2S (±0.3 kcal/mol):

| isomer | enthalpy above the lowest of these (kcal/mol) |
| --- | --- |
| C[C@@H](c1nnc(S(=O)(=O)N[C@@H]2CCCNC2)[nH]1)[C@H]1CCCCN1 | 0.0 |
| C[C@@H](c1nnc(S(=O)(=O)N[C@@H]2CCCNC2)[nH]1)[C@@H]1CCCCN1 | 0.6 |
| C[C@@H](c1nnc(S(=O)(=O)N[C@H]2CCCNC2)[nH]1)[C@H]1CCCCN1 | 2.9 |

C15H19NO (±0.3 kcal/mol):

| isomer | enthalpy above the lowest of these (kcal/mol) |
| --- | --- |
| C=C[C@@H](O/C=C\c1ccc(N)cc1)C1CCC1 | 0.0 |
| C=C[C@@H](O/C=C/c1ccc(N)cc1)C1CCC1 | 1.5 |

C8H12O (±0.19 kcal/mol):

| isomer | enthalpy above the lowest of these (kcal/mol) |
| --- | --- |
| C=C(/C=C/OC)C1CC1 | 0.0 |
| C=C(/C=C\OC)C1CC1 | 3.2 |

C4H6OS (±0.16 kcal/mol):

| isomer | enthalpy above the lowest of these (kcal/mol) |
| --- | --- |
| O=CC/C=C\S | 0.0 |
| O=CC/C=C/S | 1.0 |